Conformers of CC(C)(C[N+](=O)[O-])c1cccc(S(N)(=O)=O)c1N[C@@H]1CCSC1 (calculated, isolated molecules, atoms numbered as in the SMILES, hydrogens last, from a machine-learned potential, ±0.1 kcal/mol):

conformer: shape | relative energy (kcal/mol)
1: C1-C2-C4-N5 34°; C2-C4-N5-O6 -90°; C1-C2-C8-C9 -117°; C11-C12-S13-N14 134°; C12-S13-N14-H35 45° | 0.00
2: C1-C2-C4-N5 -96°; C2-C4-N5-O6 -89°; C1-C2-C8-C9 5°; C11-C12-S13-N14 -128°; C12-S13-N14-H35 -76°; hydrogen bond N18-H···O6 2.29 Å | 1.70
3: C1-C2-C4-N5 68°; C2-C4-N5-O6 -5°; C1-C2-C8-C9 47°; C11-C12-S13-N14 -35°; C12-S13-N14-H35 -101°; hydrogen bond N18-H···O15 2.08 Å | 1.87
4: C1-C2-C4-N5 -171°; C2-C4-N5-O6 111°; C1-C2-C8-C9 120°; C11-C12-S13-N14 -19°; C12-S13-N14-H35 -105°; hydrogen bond N18-H···O15 2.20 Å | 1.98
5: C1-C2-C4-N5 52°; C2-C4-N5-O6 81°; C1-C2-C8-C9 1°; C11-C12-S13-N14 -27°; C12-S13-N14-H35 -104°; hydrogen bond N18-H···O16 2.23 Å | 2.32